**Calculated conformers (isolated molecules, atoms numbered as in the SMILES, hydrogens last, machine-learned potential, ±0.4 kJ/mol)**

C=C[C@H]1C[C@H]2Cc3c(nnn3C(F)(F)F)N(C(N)=O)[C@@H]2NCO1:

conformer	shape	ΔE (kJ/mol)
1	C1-C2-C3-C4 111°; N10-N11-C12-F13 96°; C8-N16-C17-N18 -36°; N16-C17-N18-H33 15°; hydrogen bond N18-H···N9 1.97 Å; hydrogen bond N21-H···O19 2.05 Å	0.00
2	C1-C2-C3-C4 -121°; N10-N11-C12-F13 -22°; C8-N16-C17-N18 -28°; N16-C17-N18-H33 175°; hydrogen bond N18-H···N9 2.01 Å	0.72
3	C1-C2-C3-C4 109°; N10-N11-C12-F13 -26°; C8-N16-C17-N18 -9°; N16-C17-N18-H33 -17°; hydrogen bond N18-H···N9 2.02 Å; hydrogen bond N21-H···O19 2.18 Å	1.23
4	C1-C2-C3-C4 112°; N10-N11-C12-F13 -26°; C8-N16-C17-N18 -30°; N16-C17-N18-H33 6°; hydrogen bond N18-H···N9 2.01 Å	2.83
5	C1-C2-C3-C4 9°; N10-N11-C12-F13 -140°; C8-N16-C17-N18 -21°; N16-C17-N18-H33 -5°; hydrogen bond N18-H···N9 1.98 Å	5.87

C=C[C@H]1C[C@@H]2Cc3c(nnn3C(F)(F)F)N(C(N)=O)[C@@H]2NCO1:

conformer	shape	ΔE (kJ/mol)
1	C1-C2-C3-C4 -120°; N10-N11-C12-F13 -98°; C8-N16-C17-N18 12°; N16-C17-N18-H33 -175°; hydrogen bond N18-H···N9 1.98 Å	0.00
2	C1-C2-C3-C4 8°; N10-N11-C12-F13 -106°; C8-N16-C17-N18 11°; N16-C17-N18-H33 -13°; hydrogen bond N18-H···N9 1.98 Å	4.81
3	C1-C2-C3-C4 -125°; N10-N11-C12-F13 23°; C8-N16-C17-N18 17°; N16-C17-N18-H33 -173°; hydrogen bond N18-H···N9 1.97 Å	12.86
4	C1-C2-C3-C4 19°; N10-N11-C12-F13 -98°; C8-N16-C17-N18 7°; N16-C17-N18-H33 -177°; hydrogen bond N18-H···N9 1.96 Å	16.87
5	C1-C2-C3-C4 124°; N10-N11-C12-F13 17°; C8-N16-C17-N18 -4°; N16-C17-N18-H33 179°; hydrogen bond N18-H···N9 1.94 Å; hydrogen bond N21-H···O19 2.23 Å	17.76